## Enthalpies of isomers, computed (isolated molecules, 298.15 K)

### C5H7ClO3 (±0.19 kcal/mol)

isomer                     relative enthalpy (kcal/mol)
O=C1OC[C@@H](CO)[C@@H]1Cl  0.0
O=C1OC[C@@H](CO)[C@H]1Cl   1.0

### C3H9ClO2Si (±0.3 kcal/mol)

isomer             relative enthalpy (kcal/mol)
COCCO[SiH2]Cl      0.0
OCC[SiH2]OCCl      20.4
OC(O)([SiH3])CCCl  46.2
[SiH3]COCOCCl      65.7

### C8H6N2O2 (±0.5 kcal/mol)

isomer                           relative enthalpy (kcal/mol)
CC(=O)Oc1ccncc1C#N               0.0
CC(=O)c1cnc2ncoc2c1              0.7
CC(=O)Oc1cnccc1C#N               1.8
O=Cc1cc(-c2ccco2)[nH]n1          24.0
C#Cc1cnc(OC(C)=O)cn1             37.6
N#C[C@@H](c1ccccc1)[N+](=O)[O-]  68.5